Calculated geometry (gas phase, Å, at the energy minimum)

30
C12H14BNO2
C -0.89 -3.55 -0.05
N -1.00 -2.29 0.38
H 1.07 -6.77 -2.55
C 0.88 -1.75 -1.03
O -0.76 -6.47 -1.05
O 1.11 -5.84 -2.31
C 0.06 -4.01 -0.96
C -0.24 -0.04 0.33
H -1.19 2.56 1.90
H 1.63 2.96 0.83
C 0.85 3.15 1.57
C -0.89 3.44 -0.04
C -0.34 1.11 0.68
H 1.19 2.75 2.53
B 0.12 -5.50 -1.44
H -1.31 5.46 0.70
H 1.36 5.28 1.60
H 1.56 -0.99 -1.38
H -0.36 3.16 -0.95
C 0.49 4.63 1.62
H -1.96 3.37 -0.25
H 1.73 -3.36 -2.16
C -0.45 4.85 0.42
H 0.06 5.37 -0.39
C -0.12 -1.40 -0.11
H -1.62 -4.22 0.38
H -0.05 4.84 2.55
C 0.97 -3.06 -1.45
C -0.46 2.50 1.09
H -1.44 -6.17 -0.45

Structure: OB(O)c1ccc(C#CC2CCCC2)nc1

25
C10H9BClNO3
C -0.13 -1.91 -2.42
C 0.91 -0.38 1.31
C 0.53 -0.89 0.03
H -0.36 -2.34 -3.38
Cl 0.90 -2.56 2.94
H 1.62 -2.76 0.17
C -0.82 1.15 -0.36
H 0.71 1.21 2.69
C 1.82 -1.17 2.20
C 0.43 0.83 1.72
O -2.15 3.25 -0.53
H -2.78 2.43 -2.82
O -2.20 1.78 -2.42
H 2.88 -0.89 3.77
C -0.64 -0.69 -2.07
H -0.79 2.53 1.25
H 2.62 -1.66 1.64
O 2.32 -0.36 3.20
C -0.43 1.58 0.89
N 0.69 -2.65 -1.63
H -1.28 -0.16 -2.75
C -0.32 -0.12 -0.81
C 0.99 -2.14 -0.45
B -1.77 2.10 -1.16
H -2.73 3.82 -1.03

Structure: OB(O)c1ccc([C@@H](O)Cl)c2cnccc12

29
C9H9BF2N4O4
H -0.36 3.67 -2.59
F -1.94 -2.14 1.47
C 0.66 -2.21 -0.13
N 4.20 -1.78 0.35
H 1.18 -0.54 -2.12
O 0.65 -2.94 -1.33
N 3.15 -1.96 -0.49
C -1.29 -0.98 1.81
C 0.48 -0.09 -1.43
C -0.02 1.18 -1.63
H -2.46 2.41 1.03
H -0.27 -3.03 -1.61
O -1.03 4.04 -2.03
C -0.91 1.79 -0.75
H -2.63 4.65 -0.36
C -1.31 1.05 0.37
C 2.09 -2.07 0.29
C 0.07 -0.82 -0.32
N 3.82 -1.78 1.59
H 1.95 -1.97 2.41
H -1.95 -0.39 2.44
N 2.49 -1.97 1.56
C -0.82 -0.25 0.60
O -2.18 1.53 1.29
B -1.43 3.24 -1.01
H 0.13 -2.75 0.65
F -0.22 -1.37 2.59
O -2.37 3.75 -0.15
H 0.32 1.72 -2.51

Structure: OB(O)c1ccc([C@@H](O)c2nnn[nH]2)c(C(F)F)c1O

30
C12H13BN2O2
H 2.80 -0.61 0.14
H 1.38 1.19 1.05
H -2.69 1.11 -0.23
C -0.87 2.26 -0.04
H -1.11 -2.45 2.56
H -1.69 -1.10 0.53
C -1.85 0.71 1.69
B 2.55 -1.99 -2.23
N -1.39 0.42 4.04
H 0.30 -0.81 -3.33
H -1.87 2.22 3.23
C -1.29 -1.39 2.63
H -2.80 2.45 0.92
C 0.04 1.22 -0.62
C 1.94 -0.26 -0.42
C 1.15 0.76 0.09
C -2.15 1.65 0.56
C -1.71 1.17 3.00
H -1.16 2.98 -0.81
C -0.25 0.64 -1.85
H -1.11 0.99 -2.42
C 1.65 -0.85 -1.66
C 0.54 -0.38 -2.37
H 2.78 -3.22 -3.76
H 4.15 -3.09 -1.89
C -1.62 -0.64 1.51
O 3.63 -2.39 -1.50
O 2.20 -2.53 -3.44
N -1.18 -0.89 3.86
H -0.35 2.82 0.74

Structure: OB(O)c1ccc(CCc2ccnnc2)cc1

30
C10H11BCl2N4O2
H 1.85 -2.29 -0.17
B 1.83 -0.35 -0.53
H -1.51 -3.45 1.42
Cl -1.66 2.98 1.80
H -3.14 -1.39 -1.17
O 2.44 -0.37 -1.74
C 1.38 1.07 -0.01
H 2.70 -1.24 -2.05
H -1.12 0.07 -1.26
H -3.02 -1.45 0.59
C -0.83 0.21 0.88
N -0.15 -4.12 0.05
C -1.46 -2.44 -0.46
C 2.24 2.14 -0.27
N 0.12 -3.71 -1.15
H -0.27 -0.71 1.07
N -0.68 -2.67 -1.50
C 1.94 3.43 0.14
H 3.16 1.96 -0.81
C -0.15 2.63 1.04
N -1.14 -3.33 0.49
C -1.72 0.02 -0.35
Cl 0.38 5.29 1.29
C -2.45 -1.33 -0.33
H -2.46 0.82 -0.40
C 0.16 1.32 0.66
H -1.44 0.41 1.75
C 0.75 3.68 0.80
O 1.63 -1.45 0.25
H 2.62 4.25 -0.04

Structure: OB(O)c1ccc(Cl)c(Cl)c1CCCc1nnn[nH]1

19
C6H5BF3NO3
O 2.18 2.23 -2.24
H -0.92 2.19 -2.79
N -0.99 0.73 -1.08
H -2.58 -0.27 -0.22
C 0.63 -0.58 0.79
H 2.23 0.50 -0.16
C -0.74 -0.78 0.75
H 2.38 2.85 -2.94
H 1.26 -1.08 1.50
F -1.76 -2.95 3.23
F -0.25 -1.44 3.44
C -0.84 -2.27 2.58
C -1.51 -0.11 -0.20
O -0.04 2.52 -3.01
C 0.34 0.94 -1.07
C 1.16 0.30 -0.15
B 0.85 1.95 -2.16
O -1.46 -1.62 1.58
F 0.08 -3.12 2.14

Structure: OB(O)c1ccc(OC(F)(F)F)cn1